Geometry, computed (gas phase, Å, at the energy minimum):

17
C6H8N2O
H 1.15 0.12 3.66
H -0.24 -0.44 2.75
H -0.18 -1.96 -3.64
C -0.55 0.63 0.04
H -1.00 -1.34 -0.17
H 1.19 -0.63 -0.41
O 2.57 0.38 1.59
C -0.38 -1.13 -3.00
H -0.81 1.43 0.72
C 1.39 0.07 1.64
C -0.86 0.95 -1.41
N -0.78 -0.70 0.58
H -1.92 1.22 -1.49
C -0.59 -0.18 -2.31
H -0.28 1.81 -1.72
N 0.67 0.00 2.78
C 0.61 -0.22 0.40

Structure: C#CC[C@H]1N[C@@H]1C(N)=O

20
C8H11N
C 0.10 0.23 -1.09
H 2.38 1.62 1.09
H -2.47 -0.53 -0.59
N 1.50 0.43 -1.52
H 0.78 2.28 -0.71
H 1.66 0.03 1.19
C -1.79 -1.29 -0.23
H -0.62 0.58 -1.82
C -0.32 -1.03 -0.42
C -0.33 1.99 2.76
C 0.94 1.25 -0.43
C 0.48 1.57 1.97
H -2.10 -1.78 0.68
H -1.18 -1.86 -2.29
H 2.06 -0.31 -1.11
H 0.33 -1.40 0.36
C 1.44 1.08 0.98
H -1.04 2.35 3.46
C -1.02 -2.08 -1.24
H -0.81 -3.12 -1.03

Structure: C#CC[C@H]1N[C@H]1C1CC1

17
C7H8N2
C -0.08 -0.90 -0.68
C -0.91 -0.60 0.50
H 2.09 1.17 3.33
C 1.10 -0.19 -2.70
C -0.92 0.76 1.17
H -1.83 0.86 1.76
C 0.85 0.12 -1.30
H 0.27 -1.92 -0.77
C 1.24 1.06 2.72
H -0.95 1.53 0.41
N 1.30 -0.47 -3.81
H -1.10 -1.43 1.17
H -2.01 -1.53 -0.98
H 0.40 1.11 -1.24
H 1.80 0.15 -0.76
C 0.25 0.94 2.03
N -1.51 -0.66 -0.84

Structure: C#CC[C@H]1N[C@H]1CC#N

13
C5H6ClN
Cl 0.42 -1.78 -1.76
N 1.75 -0.86 0.44
H 2.66 -0.46 0.61
H -0.85 -1.26 0.62
H -3.31 1.90 -0.74
H -0.65 -0.07 1.89
H 0.98 1.20 0.39
C 0.70 0.16 0.27
H 1.94 0.01 -1.56
C -2.55 1.30 -0.29
C 1.29 -0.53 -0.89
C -1.71 0.61 0.21
C -0.66 -0.21 0.81

Structure: C#CC[C@H]1N[C@H]1Cl